# Computed dissociation curves of C[C@@H](Cl)C(=O)O and N, H···N (gas phase, molecules kept rigid in the shapes that they have in contact, zero with the same shapes far apart, ±0.1 kcal/mol)

| distance (Å) | energy (kcal/mol) |
| --- | --- |
| 1.35 | -4.1 |
| 1.55 | -11.4 |
| 1.75 | -12.9 |
| 1.95 | -12.1 |
| 2.15 | -10.4 |
| 2.45 | -7.8 |
| 2.75 | -5.6 |
| 3.25 | -3.2 |
| 3.75 | -1.9 |
| 4.75 | -0.8 |
| 5.75 | -0.3 |
| 7.75 | -0.1 |